Calculated positions (bohr) and forces (hartree/bohr, ±0.00018), distorted molecules. Atoms in the order of the SMILES, hydrogens last

## NC(=O)/C(O)=C/C(=O)C[SiH3]

Energy above the relaxed shape: 0.0438 hartree

atom x y z Fx Fy Fz
N1 -3.164 0.530 6.426 -0.0133 0.0360 0.0747
C2 -2.980 -0.621 4.248 0.0171 0.0112 0.0040
O3 -4.460 -2.067 3.417 -0.0457 -0.0457 -0.0259
C4 -0.725 0.043 2.848 0.0510 0.0182 -0.0681
O5 0.711 1.903 3.671 -0.0064 0.0090 0.0472
C6 -0.106 -0.867 0.491 -0.0440 -0.0244 0.0110
C7 2.089 -0.061 -0.917 0.0074 -0.0248 -0.0249
O8 3.589 1.518 -0.115 0.0041 0.0069 0.0054
C9 2.577 -1.328 -3.534 -0.0399 0.0086 0.0266
Si10 0.978 0.647 -6.026 -0.0782 -0.0739 0.0211
H11 -1.800 1.804 6.984 -0.0152 -0.0145 -0.0073
H12 -4.724 0.252 7.621 0.0278 0.0025 -0.0256
H13 2.189 1.998 2.586 0.0108 0.0066 -0.0122
H14 -1.550 -2.175 -0.262 0.0184 0.0047 -0.0008
H15 4.507 -1.369 -3.972 0.0312 0.0009 -0.0001
H16 1.833 -3.279 -3.530 0.0008 0.0107 -0.0021
H17 1.593 3.062 -6.034 0.0273 0.0736 -0.0011
H18 1.131 -0.635 -8.392 0.0077 -0.0052 -0.0187
H19 -2.087 0.650 -5.503 0.0391 -0.0005 -0.0032

## N#CC(=C=O)CO

Energy above the relaxed shape: 0.0066 hartree

atom x y z Fx Fy Fz
N1 -2.773 -1.512 4.452 -0.0003 -0.0003 0.0004
C2 -1.557 -0.512 2.930 0.0003 0.0002 -0.0005
C3 -0.134 0.681 0.991 0.0003 0.0013 0.0007
C4 1.413 2.556 1.619 -0.0007 -0.0007 -0.0005
O5 2.743 4.215 2.089 0.0001 0.0001 0.0002
C6 -0.198 -0.245 -1.690 0.0016 -0.0004 0.0012
O7 1.273 -2.472 -1.856 0.0212 0.0488 0.0838
H8 -2.161 -0.610 -2.202 -0.0002 -0.0004 -0.0001
H9 0.538 1.229 -2.934 0.0001 0.0000 0.0000
H10 0.889 -3.261 -3.275 -0.0224 -0.0486 -0.0852

## CO[C@](O)(S)Cc1cccs1

Energy above the relaxed shape: 0.0137 hartree

atom x y z Fx Fy Fz
C1 5.532 -0.453 0.399 -0.0051 0.0147 -0.0293
O2 3.238 0.934 0.461 -0.0107 0.0068 0.0049
C3 1.779 1.008 -1.767 0.0258 0.0069 0.0141
O4 1.512 -1.343 -2.782 0.0180 -0.0037 -0.0265
S5 3.437 2.936 -4.193 -0.0063 -0.0075 -0.0008
C6 -0.721 2.130 -1.032 0.0102 0.0551 0.0439
C7 -2.315 0.523 0.647 -0.0132 -0.0116 -0.0334
C8 -4.359 -0.861 -0.279 0.0230 -0.0033 0.0528
C9 -5.427 -2.374 1.700 -0.0006 0.0084 -0.0230
C10 -4.280 -2.066 3.935 0.0150 0.0002 0.0315
S11 -1.723 -0.025 3.763 -0.0112 -0.0050 0.0010
H12 6.818 0.442 -0.985 -0.0020 -0.0061 0.0077
H13 5.169 -2.367 -0.161 0.0010 -0.0108 -0.0013
H14 6.268 -0.350 2.254 0.0085 0.0002 0.0170
H15 0.132 -2.108 -1.968 -0.0206 -0.0135 0.0116
H16 3.844 4.860 -2.622 0.0000 0.0015 0.0020
H17 -0.306 4.019 0.059 -0.0045 -0.0332 -0.0228
H18 -1.720 2.673 -2.692 -0.0100 0.0001 -0.0129
H19 -4.979 -0.933 -2.151 -0.0063 0.0048 -0.0256
H20 -6.944 -3.644 1.411 -0.0136 -0.0086 -0.0011
H21 -4.734 -2.969 5.737 0.0026 0.0043 -0.0096

## C=CCC(=O)OC(=O)C[C@H]1CO1

Energy above the relaxed shape: 0.2511 hartree

atom x y z Fx Fy Fz
C1 -5.929 5.187 -1.785 -0.0374 0.0773 -0.1038
C2 -4.683 3.928 -0.246 0.0859 -0.0234 0.1130
C3 -1.904 4.760 0.340 -0.0231 -0.1213 0.0906
C4 -0.376 1.584 0.614 -0.0473 0.1549 0.0035
O5 -1.616 -0.160 1.086 -0.0197 -0.0731 0.0117
O6 2.040 1.986 0.636 0.0137 -0.0318 0.0251
C7 3.145 -0.557 1.421 0.0870 0.1222 0.0489
O8 4.596 -0.359 3.253 -0.0626 -0.0370 -0.0609
C9 3.055 -1.817 -0.941 0.0068 -0.1331 0.0311
C10 3.896 -4.590 0.099 -0.1681 0.0353 -0.1103
C11 1.748 -6.209 0.512 -0.0714 -0.0398 0.0699
O12 2.394 -6.748 -1.875 0.0525 0.0220 -0.0068
H13 -4.552 6.196 -3.086 -0.0402 0.0042 0.0072
H14 -7.990 5.306 -1.723 0.0093 -0.0037 -0.0166
H15 -5.696 2.823 1.149 0.0116 -0.0046 0.0054
H16 -0.546 5.236 -0.861 0.0372 0.0434 -0.0685
H17 -1.347 5.526 2.357 -0.0237 -0.0143 -0.0409
H18 4.410 -1.453 -2.286 0.0333 0.0318 -0.0232
H19 1.178 -1.880 -1.808 0.0087 -0.0070 0.0071
H20 5.329 -5.341 0.848 0.1323 -0.0380 0.0433
H21 -0.181 -5.153 0.539 0.0282 -0.0254 0.0162
H22 2.028 -8.120 2.067 -0.0129 0.0613 -0.0420